Conformers of CC(=O)[C@@]12CCCO[C@@H]1[C@@H](CN[C@H]1CSCO[C@@H]1C(C)C)CCC2 (calculated, isolated molecules, atoms numbered as in the SMILES, hydrogens last, from a machine-learned potential, ±0.1 kcal/mol):

conformer  shape                                                                                                                                                                                                                                                                                           ΔE (kcal/mol)
1          C1-C2-C4-C5 -153°; C9-C10-C11-N12 52°; C10-C11-N12-C13 156°; C11-N12-C13-C14 65°; O17-C18-C19-C20 58°; C2 on C4 axial; C24 on C4 equatorial; C10 on C9 axial; C2 on C4 equatorial; C5 on C4 axial; O8 on C9 equatorial; C11 on C10 equatorial; N12 on C13 equatorial; C19 on C18 equatorial     0.00
2          C1-C2-C4-C5 -152°; C9-C10-C11-N12 50°; C10-C11-N12-C13 171°; C11-N12-C13-C14 -74°; O17-C18-C19-C20 62°; C2 on C4 axial; C24 on C4 equatorial; C10 on C9 axial; C2 on C4 equatorial; C5 on C4 axial; O8 on C9 equatorial; C11 on C10 equatorial; N12 on C13 equatorial; C19 on C18 equatorial    1.09
3          C1-C2-C4-C5 -153°; C9-C10-C11-N12 49°; C10-C11-N12-C13 156°; C11-N12-C13-C14 67°; O17-C18-C19-C20 20°; C2 on C4 axial; C24 on C4 equatorial; C10 on C9 axial; C2 on C4 equatorial; C5 on C4 axial; O8 on C9 equatorial; C11 on C10 equatorial; N12 on C13 equatorial; C19 on C18 equatorial     2.82
4          C1-C2-C4-C5 -153°; C9-C10-C11-N12 -170°; C10-C11-N12-C13 82°; C11-N12-C13-C14 80°; O17-C18-C19-C20 22°; C2 on C4 axial; C24 on C4 equatorial; C10 on C9 axial; C2 on C4 equatorial; C5 on C4 axial; O8 on C9 equatorial; C11 on C10 equatorial; N12 on C13 equatorial; C19 on C18 equatorial    3.33
5          C1-C2-C4-C5 -152°; C9-C10-C11-N12 -173°; C10-C11-N12-C13 -90°; C11-N12-C13-C14 137°; O17-C18-C19-C20 68°; C2 on C4 axial; C24 on C4 equatorial; C10 on C9 axial; C2 on C4 equatorial; C5 on C4 axial; O8 on C9 equatorial; C11 on C10 equatorial; N12 on C13 equatorial; C19 on C18 equatorial  3.67